Reaction enthalpies from bond strengths (computed, isolated molecules, 298.15 K, bond dissociation enthalpies in kJ/mol, from a machine-learned potential, ±3 kJ/mol):

CC(C)c1cc(Cc2ccccc2)[nH]n1 + C → Cc1ccccc1 + Cc1cc(C(C)C)n[nH]1
Broken: C-C in CC(C)c1cc(Cc2ccccc2)[nH]n1 379.8, C-H in C 438.0
Formed: C-C in Cc1ccccc1 431.1, C-H in Cc1cc(C(C)C)n[nH]1 375.0
ΔH = 817.8 - 806.1 = 11.7 kJ/mol